# Computed geometry and vibrations (isolated molecules, Å, at the energy minimum)

## C=CS[C@]1(OC(F)(F)F)S[C@H](C)[C@H](NOCN)[C@@]1(Cl)NN, C9H16ClF3N4O2S2

37
C=CS[C@]1(OC(F)(F)F)S[C@H](C)[C@H](NOCN)[C@@]1(Cl)NN C9H16ClF3N4O2S2
H 1.777 -2.078 -3.099
N -4.106 -0.062 -2.375
H -0.799 -1.112 0.123
H 0.075 2.149 1.255
H 1.460 -0.351 -2.977
C 2.264 2.104 2.314
N -1.333 -0.060 -1.550
N -1.478 0.917 1.519
H -3.454 -1.066 -0.705
O 0.868 -0.640 1.946
C 2.549 3.399 2.162
H -3.747 0.830 -2.067
C 0.443 0.587 0.005
C 0.726 -1.540 -1.309
H 0.143 -1.480 -3.375
H -1.188 0.082 2.012
N -0.437 1.454 0.733
H 0.346 -2.551 -1.177
C -3.371 -1.131 -1.790
Cl 1.212 1.642 -1.237
H -0.900 0.424 -2.331
F 0.560 -2.119 3.482
F 1.855 -0.472 3.933
C 1.469 -1.303 2.962
S 3.016 0.894 1.279
C -0.293 -0.569 -0.677
O -1.981 -1.196 -2.135
C 1.601 -0.119 0.806
H -2.245 0.698 0.900
S 2.236 -1.417 -0.277
C 1.046 -1.336 -2.782
F 2.522 -2.015 2.605
H 2.178 4.125 2.871
H 3.164 3.749 1.345
H 1.651 1.746 3.129
H -4.066 -0.098 -3.384
H -3.762 -2.086 -2.133

Vibrational wavenumbers, cm⁻¹: 26, 38, 47, 54, 69, 85, 98, 104, 119, 128, 134, 159, 174, 200, 202, 214, 218, 239, 243, 269, 271, 289, 302, 318, 354, 369, 411, 416, 427, 447, 460, 468, 488, 530, 574, 602, 620, 625, 637, 660, 697, 702, 738, 740, 788, 826, 849, 880, 889, 908, 930, 946, 947, 959, 990, 992, 1009, 1042, 1053, 1060, 1078, 1099, 1154, 1158, 1202, 1212, 1214, 1224, 1240, 1252, 1279, 1280, 1307, 1325, 1338, 1354, 1386, 1394, 1403, 1415, 1418, 1478, 1499, 1505, 1512, 1515, 1632, 1673, 1682, 3049, 3056, 3077, 3095, 3120, 3130, 3150, 3156, 3192, 3248, 3486, 3492, 3523, 3582, 3590, 3615
Zero-point energy: 729 kJ/mol
Entropy at 298.15 K (vibrations below 60 cm^-1 counted as 60): 665.1 J/(mol K)
Rotational constants (GHz): 0.356, 0.184, 0.172

## C=CSc1cccc(C=O)c1, C9H8OS

19
C=CSc1cccc(C=O)c1 C9H8OS
C 1.539 2.440 0.285
C -3.144 -1.020 2.061
H 0.531 -2.375 -1.772
C 0.262 0.324 0.253
C 2.045 0.630 -1.357
C -0.013 -0.934 -0.281
S -1.262 -1.992 0.374
H -2.962 -1.867 2.706
H -3.938 -0.337 2.328
C 1.782 -0.629 -1.874
C -2.433 -0.824 0.950
C 1.277 1.104 -0.293
C 0.752 -1.405 -1.349
H -0.304 0.695 1.098
H 2.830 1.256 -1.755
H -2.605 0.029 0.305
H 0.886 2.717 1.132
O 2.393 3.198 -0.111
H 2.365 -1.010 -2.700

Vibrational wavenumbers, cm⁻¹: 41, 70, 89, 142, 187, 222, 240, 313, 337, 425, 432, 470, 528, 616, 655, 696, 741, 748, 806, 883, 905, 924, 938, 985, 1005, 1013, 1022, 1050, 1097, 1128, 1182, 1228, 1295, 1309, 1342, 1406, 1419, 1459, 1512, 1622, 1636, 1638, 1758, 2930, 3152, 3168, 3176, 3185, 3200, 3214, 3250
Zero-point energy: 376 kJ/mol
Entropy at 298.15 K (vibrations below 60 cm^-1 counted as 60): 426.9 J/(mol K)
Rotational constants (GHz): 1.752, 0.571, 0.437